# Conformers (calculated, isolated molecules, atoms numbered as in the SMILES, hydrogens last, machine-learned potential, ±0.1 kcal/mol)

## C[S@](=O)CBc1ccccc1

conformer: shape, energy above the lowest (kcal/mol)
1: C1-S2-C4-B5 -63°; S2-C4-B5-C6 144°; C4-B5-C6-C7 0°, 0.00
2: C1-S2-C4-B5 -56°; S2-C4-B5-C6 -70°; C4-B5-C6-C7 -2°, 0.33
3: C1-S2-C4-B5 42°; S2-C4-B5-C6 80°; C4-B5-C6-C7 174°, 0.60
4: C1-S2-C4-B5 173°; S2-C4-B5-C6 -154°; C4-B5-C6-C7 -178°, 0.81
5: C1-S2-C4-B5 -177°; S2-C4-B5-C6 -89°; C4-B5-C6-C7 -170°, 1.02

## CSBCC(C)C

1: C1-S2-B3-C4 -177°; S2-B3-C4-C5 -136°; B3-C4-C5-C6 63°, 0.00
2: C1-S2-B3-C4 -176°; S2-B3-C4-C5 -13°; B3-C4-C5-C6 165°, 0.11
3: C1-S2-B3-C4 178°; S2-B3-C4-C5 13°; B3-C4-C5-C6 73°, 0.17
4: C1-S2-B3-C4 -178°; S2-B3-C4-C5 -136°; B3-C4-C5-C6 168°, 0.82
5: C1-S2-B3-C4 -177°; S2-B3-C4-C5 -137°; B3-C4-C5-C6 -67°, 0.85

## CSBCCC(=O)O

1: C1-S2-B3-C4 176°; S2-B3-C4-C5 148°; B3-C4-C5-C6 -51°; C4-C5-C6-O7 17°; C5-C6-O8-H17 -178°, 0.00
2: C1-S2-B3-C4 -179°; S2-B3-C4-C5 0°; B3-C4-C5-C6 179°; C4-C5-C6-O7 -108°; C5-C6-O8-H17 -178°, 1.12
3: C1-S2-B3-C4 178°; S2-B3-C4-C5 139°; B3-C4-C5-C6 -66°; C4-C5-C6-O7 -120°; C5-C6-O8-H17 -178°, 1.67
4: C1-S2-B3-C4 -178°; S2-B3-C4-C5 -133°; B3-C4-C5-C6 -176°; C4-C5-C6-O7 90°; C5-C6-O8-H17 177°, 2.00

## CSBCCCO

1: C1-S2-B3-C4 -177°; S2-B3-C4-C5 77°; B3-C4-C5-C6 58°; C4-C5-C6-O7 -58°; C5-C6-O7-H18 157°, 0.00
2: C1-S2-B3-C4 178°; S2-B3-C4-C5 134°; B3-C4-C5-C6 180°; C4-C5-C6-O7 62°; C5-C6-O7-H18 64°, 0.32
3: C1-S2-B3-C4 178°; S2-B3-C4-C5 142°; B3-C4-C5-C6 69°; C4-C5-C6-O7 62°; C5-C6-O7-H18 -177°, 0.69

## CSBCN(C)C

1: C1-S2-B3-C4 -178°; S2-B3-C4-N5 -12°; B3-C4-N5-C6 -76°, 0.00
2: C1-S2-B3-C4 176°; S2-B3-C4-N5 153°; B3-C4-N5-C6 -58°, 2.62

## CSCBCO

1: C1-S2-C3-B4 179°; S2-C3-B4-C5 -177°; C3-B4-C5-O6 0°; B4-C5-O6-H15 179°, 0.00
2: C1-S2-C3-B4 180°; S2-C3-B4-C5 0°; C3-B4-C5-O6 180°; B4-C5-O6-H15 180°, 0.70
3: C1-S2-C3-B4 -63°; S2-C3-B4-C5 179°; C3-B4-C5-O6 -1°; B4-C5-O6-H15 179°, 1.07
4: C1-S2-C3-B4 177°; S2-C3-B4-C5 -178°; C3-B4-C5-O6 2°; B4-C5-O6-H15 -50°, 1.61